Tautomers, computed (gas phase, 298.15 K, machine-learned potential, ±0.3 kcal/mol)

tautomer A: tautomer B, ΔH (A to B) (kcal/mol), ΔG (A to B) (kcal/mol)
CSCNC=CO: CSCNCC=O, -7.2, -7.4